Enthalpies of isomers of C8H13NO, calculated (gas phase, 298.15 K, ±0.02 eV):

isomer	relative enthalpy (eV)
C=CN1CC[C@H](C)CC1=O	0.000
O=C1CC[C@H](C2CCC2)N1	0.212
O=C1C[C@H](C2CC2)CCN1	0.311
C=C[C@H]1C(=O)N[C@@H]1C(C)C	0.722
C=CC[C@H]1NC(=O)[C@@H]1CC	0.772